**Computed conformers (gas phase, atoms numbered as in the SMILES, hydrogens last, from a machine-learned potential, ±0.1 kcal/mol)**

**CCOc1c(S(=O)(=O)[C@H]2C[C@@H]3CCN[C@H]3N2)ccc(Br)c1Cl**

conformer	shape	ΔE (kcal/mol)
1	C1-C2-O3-C4 173°; C2-O3-C4-C5 -100°; C4-C5-S6-O7 -177°; C5-S6-C9-C10 -165°	0.00
2	C1-C2-O3-C4 175°; C2-O3-C4-C5 -101°; C4-C5-S6-O7 53°; C5-S6-C9-C10 -162°	1.27
3	C1-C2-O3-C4 -174°; C2-O3-C4-C5 99°; C4-C5-S6-O7 -167°; C5-S6-C9-C10 -176°	2.75
4	C1-C2-O3-C4 171°; C2-O3-C4-C5 -99°; C4-C5-S6-O7 171°; C5-S6-C9-C10 -49°	3.35
5	C1-C2-O3-C4 -171°; C2-O3-C4-C5 100°; C4-C5-S6-O7 179°; C5-S6-C9-C10 64°	3.83

**CCOc1c(S)c(NC(C)=O)c2cccc(C)c2c1S(N)(=O)=O**

conformer	shape	ΔE (kcal/mol)
1	C1-C2-O3-C4 -174°; C2-O3-C4-C5 -98°; C4-C5-S6-H29 -3°; C5-C7-N8-C9 -109°; C7-N8-C9-C10 168°	0.00
2	C1-C2-O3-C4 -174°; C2-O3-C4-C5 -93°; C4-C5-S6-H29 -8°; C5-C7-N8-C9 -92°; C7-N8-C9-C10 11°	0.80
3	C1-C2-O3-C4 -177°; C2-O3-C4-C5 -93°; C4-C5-S6-H29 -9°; C5-C7-N8-C9 93°; C7-N8-C9-C10 5°	0.95
4	C1-C2-O3-C4 -178°; C2-O3-C4-C5 -94°; C4-C5-S6-H29 -5°; C5-C7-N8-C9 -110°; C7-N8-C9-C10 169°	2.14
5	C1-C2-O3-C4 -173°; C2-O3-C4-C5 -68°; C4-C5-S6-H29 129°; C5-C7-N8-C9 59°; C7-N8-C9-C10 175°	4.23

**CCOc1c(S)cc2ncoc2c1CS(C)(=O)=O**

conformer	shape	ΔE (kcal/mol)
1	C1-C2-O3-C4 177°; C2-O3-C4-C5 -86°; C4-C5-S6-H24 -23°; C12-C13-C14-S15 -85°; C13-C14-S15-C16 -61°	0.00
2	C1-C2-O3-C4 -174°; C2-O3-C4-C5 81°; C4-C5-S6-H24 23°; C12-C13-C14-S15 -85°; C13-C14-S15-C16 63°	0.00
3	C1-C2-O3-C4 180°; C2-O3-C4-C5 -89°; C4-C5-S6-H24 173°; C12-C13-C14-S15 -84°; C13-C14-S15-C16 -62°	0.38
4	C1-C2-O3-C4 177°; C2-O3-C4-C5 -86°; C4-C5-S6-H24 -23°; C12-C13-C14-S15 -91°; C13-C14-S15-C16 63°	1.66

**CCOc1c(S)cccc1NC(=O)N[C@]12CCSC[C@@H]1CNC2**

conformer	shape	ΔE (kcal/mol)
1	C1-C2-O3-C4 -177°; C2-O3-C4-C5 -100°; C4-C5-S6-H29 -12°; C9-C10-N11-C12 -106°; C10-N11-C12-O13 141°; N14 on C15 axial; C23 on C15 equatorial; C21 on C20 equatorial	0.00
2	C1-C2-O3-C4 179°; C2-O3-C4-C5 -96°; C4-C5-S6-H29 -14°; C9-C10-N11-C12 68°; C10-N11-C12-O13 165°; N14 on C15 axial; C23 on C15 equatorial; C21 on C20 equatorial	0.88
3	C1-C2-O3-C4 -177°; C2-O3-C4-C5 88°; C4-C5-S6-H29 -172°; C9-C10-N11-C12 -3°; C10-N11-C12-O13 -4°; N14 on C15 axial; C23 on C15 equatorial; C21 on C20 equatorial	2.10
4	C1-C2-O3-C4 130°; C2-O3-C4-C5 77°; C4-C5-S6-H29 -176°; C9-C10-N11-C12 -9°; C10-N11-C12-O13 0°; N14 on C15 axial; C23 on C15 equatorial; C21 on C20 equatorial	4.04
5	C1-C2-O3-C4 -76°; C2-O3-C4-C5 -80°; C4-C5-S6-H29 -21°; C9-C10-N11-C12 35°; C10-N11-C12-O13 -4°; N14 on C15 axial; C23 on C15 equatorial; C21 on C20 equatorial; hydrogen bond N22-H···O13 2.25 Å	4.65